Bond strengths, calculated (gas phase, 298.15 K, ±0.5 kcal/mol)

**CCC=C(C)C(C)C**

bond: radicals formed, bond dissociation enthalpy (kcal/mol)
C-H: CC[C]=C(C)C(C)C + hydrogen atom ([H]), 107.6
C-H: [CH2]CC=C(C)C(C)C + hydrogen atom ([H]), 101.5
C-H: [CH2]C(C)C(C)=CCC + hydrogen atom ([H]), 101.2
C-C: ethyl radical ([CH2]C) + [CH]=C(C)C(C)C, 99.1
C-C: CCC=[C]C(C)C + methyl radical ([CH3]), 97.3
C-C: C[C]=CCC + isopropyl radical (C[CH]C), 94.7
C-H: [CH2]C(=CCC)C(C)C + hydrogen atom ([H]), 87.2
C-H: CCC=C(C)[C](C)C + hydrogen atom ([H]), 85.7
C-H: C[CH]C=C(C)C(C)C + hydrogen atom ([H]), 83.5
C-C: C[CH]C(C)=CCC + methyl radical ([CH3]), 74.2
C-C: methyl radical ([CH3]) + [CH2]C=C(C)C(C)C, 73.4

**CCC=C(C)NC(C)=O**

C-H: CC[C]=C(C)NC(C)=O + hydrogen atom ([H]), 109.5
C-N: C[C]=CCC + CC([NH])=O, 104.9
C-H: [CH2]CC=C(C)NC(C)=O + hydrogen atom ([H]), 100.5
C-C: ethyl radical ([CH2]C) + [CH]=C(C)NC(C)=O, 100.0
C-H: [CH2]C(=O)NC(C)=CCC + hydrogen atom ([H]), 98.3
C-C: CCC=[C]NC(C)=O + methyl radical ([CH3]), 98.3
N-H: CCC=C(C)[N]C(C)=O + hydrogen atom ([H]), 90.4
C-H: [CH2]C(=CCC)NC(C)=O + hydrogen atom ([H]), 88.2
C-C: CCC=C(C)N[C]=O + methyl radical ([CH3]), 86.1
C-H: C[CH]C=C(C)NC(C)=O + hydrogen atom ([H]), 81.7
C-N: CCC=C(C)[NH] + acetyl radical (C[C]=O), 78.0
C-C: methyl radical ([CH3]) + [CH2]C=C(C)NC(C)=O, 71.6

**COC(=O)C(C)=CF**

C-F: [CH]=C(C)C(=O)OC + fluorine atom ([F]), 124.9
C-H: COC(=O)C(C)=[C]F + hydrogen atom ([H]), 114.0
C-C: COC(=O)[C]=CF + methyl radical ([CH3]), 107.0
C-C: CO[C]=O + C[C]=CF, 106.4
C-H: [CH2]OC(=O)C(C)=CF + hydrogen atom ([H]), 99.3
C-O: methoxy radical (C[O]) + CC([C]=O)=CF, 98.9
C-H: [CH2]C(=CF)C(=O)OC + hydrogen atom ([H]), 89.4
C-O: methyl radical ([CH3]) + CC(=CF)C([O])=O, 88.1